Computed electron affinities of radicals (gas phase, 298.15 K, from a machine-learned potential, ±2 kJ/mol)

radical: anion; electron affinity (kJ/mol)
[CH2]C(=O)Oc1coc(F)n1: [CH2-]C(=O)Oc1coc(F)n1; 233.2